# Computed bond strengths (isolated molecules, 298.15 K, ±0.5 kcal/mol)

## CSCC(=O)C=CCF

bond	radicals formed	bond dissociation enthalpy (kcal/mol)
C-S	C[S] + [CH2]C(=O)C=CCF	67.2
C-S	[CH3] + O=C(C=CCF)C[S]	75.3
C-C	[CH2]SC + O=[C]C=CCF	76.7
C-H	CSCC(=O)C=C[CH]F + [H]	80.8
C-H	CS[CH]C(=O)C=CCF + [H]	85.3
C-F	[CH2]C=CC(=O)CSC + [F]	94.0
C-H	[CH2]SCC(=O)C=CCF + [H]	94.6
C-C	CSC[C]=O + [CH]=CCF	97.8
C-C	[CH]=CC(=O)CSC + [CH2]F	102.8
C-H	CSCC(=O)C=[C]CF + [H]	110.4
C-H	CSCC(=O)[C]=CCF + [H]	110.4

## CC(=O)CC(Cl)CF

bond	radicals formed	bond dissociation enthalpy (kcal/mol)
C-C	[CH2]C(C)=O + FC[CH]Cl	83.2
C-C	C[C]=O + [CH2]C(Cl)CF	84.2
C-Cl	CC(=O)C[CH]CF + [Cl]	84.4
C-C	[CH3] + O=[C]CC(Cl)CF	85.9
C-C	CC(=O)C[CH]Cl + [CH2]F	90.1
C-H	CC(=O)[CH]C(Cl)CF + [H]	93.8
C-H	[CH2]C(=O)CC(Cl)CF + [H]	96.4
C-H	CC(=O)C[C](Cl)CF + [H]	97.1
C-H	CC(=O)CC(Cl)[CH]F + [H]	99.2
C-F	[CH2]C(Cl)CC(C)=O + [F]	111.9